Conformers of C[Si](C)(C)[C@H]1COC[C@@H](NC(=O)C2(CS(C)(=O)=O)CC2)[C@H]1B(O)O, calculated (gas phase, atoms numbered as in the SMILES, hydrogens last, machine-learned potential, ±0.4 kJ/mol):

{"conformer": "1", "shape": "C1-Si2-C5-C6 -58°; C8-C9-N10-C11 -143°; C9-N10-C11-O12 3°; N10-C11-C13-C14 8°; C11-C13-C14-S15 68°; Si2 on C5 equatorial; N10 on C9 equatorial; B22 on C21 axial; hydrogen bond N10-H···O17 2.17 Å", "relative_energy_kj_per_mol": 0.00}
{"conformer": "2", "shape": "C1-Si2-C5-C6 -42°; C8-C9-N10-C11 -55°; C9-N10-C11-O12 -9°; N10-C11-C13-C14 -116°; C11-C13-C14-S15 70°; Si2 on C5 equatorial; N10 on C9 equatorial; B22 on C21 axial; hydrogen bond O23-H···O17 1.94 Å", "relative_energy_kj_per_mol": 8.60}
{"conformer": "3", "shape": "C1-Si2-C5-C6 64°; C8-C9-N10-C11 -144°; C9-N10-C11-O12 -6°; N10-C11-C13-C14 20°; C11-C13-C14-S15 -84°; Si2 on C5 equatorial; N10 on C9 equatorial; B22 on C21 axial; hydrogen bond N10-H···O17 1.92 Å", "relative_energy_kj_per_mol": 15.91}